# Geometry of CS(=O)(=O)/C=C/c1cccc(C(F)(F)F)c1, C10H9F3O2S (calculated, gas phase, Å, at the energy minimum)

25
CS(=O)(=O)/C=C/c1cccc(C(F)(F)F)c1 C10H9F3O2S
C -2.750 0.555 2.541
O 3.210 0.181 -2.479
C 0.723 0.056 -1.045
C -1.669 -0.287 -1.498
S 3.378 0.403 -1.072
C -2.352 0.238 1.128
H 5.247 -0.932 -0.802
F -3.646 -0.323 3.007
O 4.026 1.587 -0.594
H -4.384 -0.109 0.521
C 4.236 -0.986 -0.402
C 1.803 0.320 -0.305
H 4.257 -0.903 0.681
H -3.769 -0.576 -1.833
C -3.004 -0.334 -1.110
C -0.666 0.023 -0.580
F -3.314 1.767 2.630
H 0.885 -0.143 -2.099
H -1.398 -0.492 -2.525
H 3.744 -1.899 -0.723
F -1.708 0.543 3.375
C -3.352 -0.073 0.206
H 1.797 0.559 0.750
C -1.023 0.289 0.746
H -0.270 0.536 1.480

Rotational constants (GHz): 0.978, 0.192, 0.171